Distorted molecules, calculated positions (Å) and forces (kcal/mol/Å, ±0.2). Atoms in the order of the SMILES, hydrogens last

**C/C(=C/C(=O)O)[S@@](C)=O**

Energy above the relaxed shape: 147.7 kcal/mol

atom x y z Fx Fy Fz
C1 1.100 -1.798 -0.651 71.1 195.1 -39.2
C2 0.152 -0.593 -0.474 -71.8 -34.2 49.5
C3 -1.133 -0.871 0.215 236.8 507.8 -169.0
C4 -1.997 0.240 0.529 54.3 68.2 -101.9
O5 -1.742 1.410 0.072 -28.7 -66.0 55.9
O6 -3.147 -0.195 0.912 -93.8 55.3 25.0
S7 0.895 1.101 -1.052 -77.5 -71.4 -88.1
C8 1.103 1.683 0.503 215.0 -30.0 26.4
O9 2.038 0.717 -1.962 -6.5 12.2 54.5
H10 2.060 -1.261 -0.167 -36.3 -50.4 -17.5
H11 0.691 -2.590 -0.270 -38.8 -105.4 55.0
H12 1.313 -1.832 -1.709 7.0 -11.1 -5.2
H13 -1.324 -1.634 0.421 -114.8 -471.9 125.8
H14 -3.806 0.610 0.849 40.5 -49.2 7.6
H15 1.598 2.640 0.359 9.7 4.5 -1.4
H16 2.206 0.920 1.131 -75.2 48.6 -35.0
H17 0.385 1.893 1.142 -91.0 -2.2 57.6

**CS(=O)(=O)CC(=O)[SiH3]**

Energy above the relaxed shape: 24.1 kcal/mol

atom x y z Fx Fy Fz
C1 1.092 0.006 1.878 -35.4 55.5 122.4
S2 -0.544 -0.117 1.303 -52.0 -46.9 38.8
O3 -0.663 -1.484 0.764 -0.1 43.6 9.8
O4 -1.508 0.312 2.352 52.0 -12.9 -54.8
C5 -0.575 0.982 -0.074 -36.8 100.6 62.9
C6 0.231 0.515 -1.134 98.6 -9.1 -72.2
O7 1.388 0.999 -1.327 -59.5 -23.2 12.2
Si8 -0.306 -0.920 -2.312 -19.2 -15.5 20.0
H9 1.133 -0.702 2.757 1.8 8.3 -29.1
H10 1.808 -0.117 1.175 46.2 -15.6 -51.7
H11 1.231 1.044 2.416 -7.9 -40.7 -30.0
H12 -1.651 1.067 -0.366 17.8 -1.0 8.0
H13 -0.160 2.066 0.321 -26.3 -61.1 -20.8
H14 0.613 -2.062 -2.058 -5.8 6.0 -0.8
H15 -1.780 -1.288 -2.069 23.9 5.4 -3.0
H16 -0.159 -0.458 -3.671 2.7 6.6 -11.5

**O=C1NC(=O)[C@@H](C2CCC2)[C@H]1c1ccncc1**

Energy above the relaxed shape: 6.9 kcal/mol

atom x y z Fx Fy Fz
O1 2.668 2.356 -0.243 -0.1 0.3 0.0
C2 2.148 1.519 0.448 0.2 -0.7 -0.3
N3 1.957 1.618 1.813 0.1 0.4 0.4
C4 1.251 0.563 2.372 0.3 -0.1 -1.3
O5 1.050 0.416 3.549 -0.2 0.0 1.1
C6 0.750 -0.298 1.224 0.0 -0.7 0.7
C7 -0.741 -0.036 1.049 -0.6 -0.3 0.1
C8 -1.587 -0.995 0.176 0.0 0.2 0.6
C9 -2.728 -0.841 1.205 -0.2 -0.2 0.4
C10 -1.678 -0.369 2.233 0.3 -0.3 -0.7
C11 1.632 0.144 0.032 1.6 -2.9 0.6
C12 0.991 0.083 -1.324 -11.6 39.1 0.7
C13 0.331 1.242 -1.862 2.9 -147.8 -72.9
C14 -0.304 0.988 -3.124 9.3 23.3 28.8
N15 -0.323 -0.163 -3.798 2.8 3.1 7.1
C16 0.328 -1.191 -3.247 0.3 0.2 0.2
C17 0.993 -1.116 -2.031 -2.8 6.2 -1.5
H18 2.313 2.387 2.358 -0.1 -0.1 -0.2
H19 0.896 -1.349 1.476 0.0 0.4 0.0
H20 -0.902 0.996 0.725 -0.1 0.2 0.0
H21 -1.778 -0.710 -0.856 0.2 0.0 -0.3
H22 -1.167 -2.001 0.197 0.0 0.0 0.0
H23 -3.403 -0.034 0.927 0.0 0.0 -0.1
H24 -3.312 -1.725 1.449 0.3 0.3 -0.2
H25 -1.281 -1.202 2.812 0.0 0.0 0.0
H26 -1.938 0.436 2.915 -0.1 0.2 0.2
H27 2.524 -0.490 0.016 0.5 -0.2 0.6
H28 0.318 2.132 -1.422 -0.8 79.3 39.0
H29 -0.822 1.818 -3.587 -1.8 -0.7 -3.3
H30 0.316 -2.117 -3.805 -0.1 -0.3 -0.3
H31 1.500 -1.987 -1.637 -0.1 1.1 0.5

**OC[C@@H]1CCC=C[C@@H]1Br**

Energy above the relaxed shape: 100.8 kcal/mol

atom x y z Fx Fy Fz
O1 -2.915 -0.247 -0.887 -8.5 51.8 9.3
C2 -1.865 -0.832 -0.147 -121.6 -41.6 69.2
C3 -0.562 -0.414 -0.339 165.7 62.0 -40.2
C4 0.460 -0.902 0.614 21.5 -155.2 63.0
C5 1.985 -0.682 0.311 -96.6 42.8 -74.6
C6 2.112 0.802 -0.068 -68.0 -44.8 7.2
C7 1.020 1.588 -0.309 247.3 68.4 -15.5
C8 -0.110 1.044 -0.292 -388.6 -24.4 -74.0
Br9 -1.271 2.094 1.139 0.5 -3.5 17.6
H10 -3.175 0.635 -0.463 17.9 -44.6 -18.5
H11 -2.146 -0.850 0.941 8.1 15.3 -11.9
H12 -1.973 -1.900 -0.310 10.1 -6.3 -15.0
H13 -0.224 -0.666 -1.378 -4.5 -2.2 12.9
H14 0.283 -0.649 1.666 -8.8 15.4 -8.6
H15 0.293 -2.164 0.743 13.7 68.0 -10.5
H16 2.604 -0.953 1.063 38.1 -15.4 60.8
H17 2.184 -1.366 -0.513 10.2 8.3 -8.9
H18 3.042 1.156 -0.081 81.9 38.7 -7.7
H19 1.136 2.609 -0.676 2.2 -4.6 12.7
H20 -1.084 1.577 -1.100 79.3 -28.2 32.8

**C#C/C=C\N(C)CC=C**

Energy above the relaxed shape: 10.1 kcal/mol

atom x y z Fx Fy Fz
C1 -2.051 2.615 -0.274 0.6 32.4 -21.9
C2 -1.933 1.634 0.419 7.7 3.5 -4.3
C3 -1.798 0.563 1.305 -19.7 -34.5 45.6
C4 -1.125 -0.621 1.256 31.3 35.4 -87.5
N5 -0.291 -1.081 0.195 -58.8 19.5 22.1
C6 0.644 -2.055 0.528 37.7 -64.1 4.0
C7 0.037 -0.283 -0.964 -12.3 54.2 24.6
C8 1.134 0.729 -0.633 -6.2 -22.1 -12.3
C9 2.339 0.683 -1.183 2.2 -11.4 -19.4
H10 -2.069 3.520 -0.892 -2.0 -24.7 16.0
H11 -2.427 0.599 2.220 8.9 6.5 -17.0
H12 -1.208 -1.329 2.011 -4.0 -20.6 30.7
H13 0.265 -2.784 1.298 6.0 22.8 -11.2
H14 1.596 -1.608 0.876 -4.7 -9.4 -1.2
H15 0.875 -2.739 -0.351 -3.8 22.9 17.9
H16 0.346 -0.892 -1.772 8.2 -20.4 -15.7
H17 -0.856 0.289 -1.292 9.8 -11.9 6.1
H18 0.926 1.466 0.107 -7.8 9.9 10.8
H19 2.560 -0.069 -1.962 0.7 11.3 12.2
H20 3.087 1.416 -0.942 6.0 0.7 0.6

**O=C/C=C/[C@@H](O)CF**

Energy above the relaxed shape: 272.9 kcal/mol

atom x y z Fx Fy Fz
O1 -2.576 0.426 2.806 -105.6 43.3 56.1
C2 -1.529 0.295 2.333 116.9 -109.9 -20.7
C3 -1.322 0.045 0.929 169.1 -14.3 -7.1
C4 0.128 -0.353 0.447 -210.4 26.4 304.9
C5 0.285 -0.376 -0.798 142.9 -87.2 -282.7
O6 -0.734 -0.221 -1.787 29.9 10.6 -61.5
C7 1.565 0.544 -1.347 -193.2 247.9 1121.6
F8 1.764 0.265 -2.263 252.7 -302.9 -1106.1
H9 -0.655 -0.252 2.973 -20.4 41.3 -15.8
H10 -2.077 0.207 0.265 -41.3 13.5 -43.2
H11 0.650 -0.815 1.350 3.4 24.3 -45.0
H12 0.943 -1.537 -1.127 -39.1 56.2 20.3
H13 -0.297 -0.178 -2.820 -36.0 -6.5 108.9
H14 1.274 1.491 -1.064 -31.4 74.1 -3.9
H15 2.508 0.492 -0.525 -37.4 -16.7 -25.7

**C[Si](C)(C)CC(=O)Cc1ccc(C#N)cc1**

Energy above the relaxed shape: 24.4 kcal/mol

atom x y z Fx Fy Fz
C1 3.493 -2.280 1.417 -16.4 -9.9 46.3
Si2 1.772 -1.476 1.327 64.4 15.4 -39.5
C3 0.848 -1.637 2.847 -7.6 23.9 28.5
C4 0.910 -2.210 -0.144 6.5 1.4 -10.8
C5 2.137 0.427 0.977 -14.2 -32.5 -41.2
C6 0.801 1.022 0.638 23.8 27.7 13.5
O7 0.054 1.443 1.531 12.4 -19.3 -44.0
C8 0.623 1.212 -0.902 -81.1 44.1 28.1
C9 -0.922 1.424 -1.231 107.4 -38.5 2.1
C10 -1.539 2.498 -0.762 -81.5 50.2 1.6
C11 -2.922 2.641 -1.094 1.8 35.2 31.2
C12 -3.636 1.730 -1.843 57.2 -30.4 -4.8
C13 -4.992 1.899 -2.132 48.4 -6.9 12.7
N14 -6.110 1.906 -2.293 -80.8 5.9 -15.6
C15 -2.918 0.585 -2.298 9.2 13.1 9.5
C16 -1.556 0.471 -1.978 -53.1 -2.4 -18.6
H17 3.384 -3.348 1.732 4.0 15.4 -11.7
H18 4.107 -2.186 0.564 7.4 -3.7 -30.7
H19 4.117 -1.826 2.203 -9.5 0.1 1.4
H20 -0.042 -1.020 2.684 -2.8 -4.7 9.2
H21 1.382 -1.252 3.740 -6.1 -2.0 -13.7
H22 0.583 -2.649 3.051 -9.4 -17.6 2.3
H23 1.464 -2.106 -1.099 -2.8 1.5 14.0
H24 -0.060 -1.760 -0.284 -11.4 1.2 -2.3
H25 0.780 -3.274 0.021 -3.5 -5.5 0.5
H26 2.491 0.826 1.881 12.3 14.0 28.3
H27 2.895 0.558 0.140 -22.4 -6.9 23.2
H28 1.142 2.141 -1.186 1.0 -7.8 6.3
H29 0.984 0.424 -1.487 17.9 -29.6 -12.3
H30 -1.076 3.282 -0.190 4.6 -1.9 3.5
H31 -3.504 3.485 -0.672 14.8 -9.9 -8.9
H32 -3.403 -0.191 -2.864 -3.0 -0.3 -3.5
H33 -1.022 -0.347 -2.377 12.4 -19.5 -5.0

**N#Cc1ccc(-c2cccc(CCl)c2)cc1**

Energy above the relaxed shape: 75.4 kcal/mol

atom x y z Fx Fy Fz
N1 2.347 4.844 3.213 50.7 93.4 45.6
C2 1.755 3.993 2.789 -42.9 -141.2 -52.2
C3 1.299 2.717 2.149 -23.2 48.4 -12.1
C4 1.820 1.414 2.364 43.7 126.4 60.5
C5 1.376 0.397 1.662 41.8 -60.0 36.9
C6 0.416 0.556 0.734 -51.6 -84.2 -53.4
C7 -0.130 -0.687 0.048 25.4 2.0 -14.0
C8 -0.212 -1.943 0.771 -25.7 68.3 -104.0
C9 -0.761 -3.011 0.050 12.0 -70.3 44.6
C10 -1.052 -2.987 -1.248 -35.7 68.9 -69.6
C11 -1.009 -1.664 -1.835 -18.0 -115.7 -167.8
C12 -1.260 -1.564 -3.471 -64.8 -104.7 104.5
Cl13 -2.890 -1.012 -3.701 -29.8 12.3 -7.6
C14 -0.422 -0.597 -1.437 27.5 47.4 158.3
C15 -0.149 1.738 0.460 -27.6 104.0 -0.6
C16 0.309 2.909 1.197 -29.3 -28.2 -32.7
H17 2.634 1.542 3.100 -8.3 -33.8 -8.6
H18 1.829 -0.542 1.979 -9.5 -4.6 -18.8
H19 0.075 -1.974 1.754 10.3 -5.5 50.7
H20 -0.899 -4.030 0.444 8.5 16.1 16.5
H21 -1.474 -3.759 -1.929 11.0 6.1 28.1
H22 -0.678 -0.976 -3.994 75.3 75.2 -45.2
H23 -1.216 -2.550 -3.937 2.0 -1.0 6.3
H24 -0.386 0.270 -2.046 9.0 18.9 1.0
H25 -1.006 1.940 -0.261 31.3 -18.7 21.8
H26 -0.189 3.878 0.954 17.9 -19.4 12.1